## Computed tautomeric equilibria (gas phase, 298.15 K, ±2 kJ/mol)

tautomer A: tautomer B | ΔH (A to B) (kJ/mol) | ΔG (A to B) (kJ/mol)
N#CC=C(O)C=CC(O)CO: N#CCC(=O)C=CC(O)CO | -14 | -20
N#CC=C(O)C=CCO: N#CCC(=O)C=CCO | -7 | -9
N#CCC(O)C=CC(O)=CF: N#CCC(O)C=CC(=O)CF | -28 | -26
N#Cc1ccc(C(O)C=CC(O)=CF)cc1: N#Cc1ccc(C(O)C=CC(=O)CF)cc1 | -27 | -27